## Calculated bond strengths (gas phase, 298.15 K, machine-learned potential, ±0.5 kcal/mol)

### COc1ccnc(NC(C)=O)n1

bond	radicals formed	bond dissociation enthalpy (kcal/mol)
C-O	[CH3] + CC(=O)Nc1nccc([O])n1	78.6
C-C	COc1ccnc(N[C]=O)n1 + [CH3]	88.1
C-N	COc1ccnc([NH])n1 + C[C]=O	91.4
C-H	[CH2]C(=O)Nc1nccc(OC)n1 + [H]	98.0
C-H	[CH2]Oc1ccnc(NC(C)=O)n1 + [H]	99.3
N-H	COc1ccnc([N]C(C)=O)n1 + [H]	106.3
C-O	C[O] + CC(=O)Nc1n[c]ccn1	106.6
C-H	COc1c[c]nc(NC(C)=O)n1 + [H]	108.2
C-N	COc1ccn[c]n1 + CC([NH])=O	112.7
C-H	COc1[c]cnc(NC(C)=O)n1 + [H]	117.3

### COc1ccnc(O)n1

bond	radicals formed	bond dissociation enthalpy (kcal/mol)
C-O	[CH3] + [O]c1ccnc(O)n1	79.7
C-H	[CH2]Oc1ccnc(O)n1 + [H]	99.2
O-H	COc1ccnc([O])n1 + [H]	102.1
C-O	C[O] + Oc1n[c]ccn1	106.9
C-H	COc1c[c]nc(O)n1 + [H]	108.7
C-H	COc1[c]cnc(O)n1 + [H]	117.4
C-O	COc1ccn[c]n1 + [OH]	118.3

### COc1ccnc(SC)n1

bond	radicals formed	bond dissociation enthalpy (kcal/mol)
C-S	COc1ccnc([S])n1 + [CH3]	77.4
C-O	[CH3] + CSc1nccc([O])n1	78.1
C-S	COc1ccn[c]n1 + C[S]	86.7
C-H	[CH2]Sc1nccc(OC)n1 + [H]	95.1
C-H	[CH2]Oc1ccnc(SC)n1 + [H]	99.2
C-O	C[O] + CSc1n[c]ccn1	106.3
C-H	COc1c[c]nc(SC)n1 + [H]	107.9
C-H	COc1[c]cnc(SC)n1 + [H]	116.5